# Conformers of C[S@@](=O)C[C@@](O)(C#N)C=O (calculated, isolated molecules, atoms numbered as in the SMILES, hydrogens last, machine-learned potential, ±0.1 kcal/mol)

| conformer | shape | relative energy (kcal/mol) |
| --- | --- | --- |
| 1 | C1-S2-C4-C5 -88°; S2-C4-C5-O6 -60°; C4-C5-O6-H16 55°; C4-C5-C9-O10 -24°; hydrogen bond O6-H···O3 1.80 Å | 0.00 |
| 2 | C1-S2-C4-C5 -76°; S2-C4-C5-O6 75°; C4-C5-O6-H16 -142°; C4-C5-C9-O10 140°; hydrogen bond O6-H···O10 1.96 Å | 0.51 |
| 3 | C1-S2-C4-C5 -144°; S2-C4-C5-O6 68°; C4-C5-O6-H16 -53°; C4-C5-C9-O10 -18°; hydrogen bond O6-H···O3 1.80 Å | 0.63 |
| 4 | C1-S2-C4-C5 -175°; S2-C4-C5-O6 -173°; C4-C5-O6-H16 -124°; C4-C5-C9-O10 116°; hydrogen bond O6-H···O10 1.96 Å | 1.37 |